**Conformers of CSC[C@@](C)([C@@H]1CCC[C@](C)(C=O)NC[C@@H]1B(O)O)C(C)(C)C, calculated (isolated molecules, atoms numbered as in the SMILES, hydrogens last, from a machine-learned potential, ±0.1 kcal/mol)**

conformer: shape | relative energy (kcal/mol)
1: C1-S2-C3-C4 -179°; S2-C3-C4-C5 29°; C3-C4-C6-C7 40°; C9-C10-C12-O13 81°; C15-C16-B17-O18 135°; hydrogen bond O19-H···N14 1.92 Å | 0.00
2: C1-S2-C3-C4 -106°; S2-C3-C4-C5 34°; C3-C4-C6-C7 40°; C9-C10-C12-O13 -134°; C15-C16-B17-O18 106° | 1.24
3: C1-S2-C3-C4 175°; S2-C3-C4-C5 21°; C3-C4-C6-C7 42°; C9-C10-C12-O13 -11°; C15-C16-B17-O18 111° | 4.11
4: C1-S2-C3-C4 -101°; S2-C3-C4-C5 35°; C3-C4-C6-C7 42°; C9-C10-C12-O13 118°; C15-C16-B17-O18 -64° | 5.63